Deprotonation enthalpies of CSCCc1cccc(NC(C)=O)c1 (calculated, isolated molecules, 298.15 K, machine-learned potential, ±2 kJ/mol)

{"ion_formed": "CSCCc1cccc([N-]C(C)=O)c1", "atom": "N", "deprotonation_enthalpy_kj_per_mol": 1446}
{"ion_formed": "[CH2-]C(=O)Nc1cccc(CCSC)c1", "atom": "C", "deprotonation_enthalpy_kj_per_mol": 1528}